Isomers (computed, gas phase, 298.15 K, ±0.2 kcal/mol)

**C12H13ClO**

isomer: relative enthalpy (kcal/mol)
O=C[C@H](/C=C/CCl)Cc1ccccc1: 0.0
O=C[C@H](/C=C\CCl)Cc1ccccc1: 0.5

**C13H16OS**

C=CO[C@H](/C=C/c1ccc(C)cc1)SC: 0.0
C=CO[C@H](/C=C\c1ccc(C)cc1)SC: 1.1

**C5H10FNS**

N[C@H]1CCSC[C@H]1F: 0.4
N[C@H]1CCSC[C@@H]1F: 0.0

**C7H10ClNO**

C=C[C@H](N/C=C\Cl)C(C)=O: 0.0
C=C[C@H](N/C=C/Cl)C(C)=O: 1.2

**C13H14**

C[C@@H]1C=C[C@H](c2ccccc2)C=C1: 0.0
C[C@@H]1C=C[C@@H](c2ccccc2)C=C1: 0.0

**C6H11NO4S**

C/N=C(/CS(C)(=O)=O)OC(C)=O: 0.0
C/N=C(\CS(C)(=O)=O)OC(C)=O: 4.7